## Computed tautomeric equilibria (gas phase, 298.15 K, from a machine-learned potential, ±0.4 kcal/mol)

| tautomer A | tautomer B | ΔH (A to B) (kcal/mol) | ΔG (A to B) (kcal/mol) | B at equilibrium (%) |
| --- | --- | --- | --- | --- |
| C=C(O)OC1CCCC1S | CC(=O)OC1CCCC1S | -27.0 | -27.2 | >99 |
| COC(O)=CNCC#N | COC(=O)CNCC#N | -26.1 | -25.9 | >99 |
| Oc1cc(-c2ccncc2)ccn1 | O=c1cc(-c2ccncc2)cc[nH]1 | 0.9 | 0.8 | 21 |
| OC1=CC(Br)CCN1S | O=C1CC(Br)CCN1S | -15.3 | -15.7 | >99 |
| COC1=CC=CC(=O)C1 | COc1cccc(O)c1 | -14.3 | -13.6 | >99 |
| O=CC1(SC2CCCCC2=[N+]([O-])O)CC1 | O=CC1(SC2CCCCC2[N+](=O)[O-])CC1 | -10.5 | -10.4 | >99 |